**Calculated bond strengths (gas phase, 298.15 K, from a machine-learned potential, ±1.8 kJ/mol)**

**Nc1c[nH]c(Cl)n1**

bond  radicals formed                           bond dissociation enthalpy (kJ/mol)
C-N   amino radical ([NH2]) + Clc1n[c]c[nH]1    455.6
C-Cl  Nc1c[nH][c]n1 + chlorine atom ([Cl])      416.0
N-H   [NH]c1c[nH]c(Cl)n1 + hydrogen atom ([H])  361.1
C-H   Nc1[c][nH]c(Cl)n1 + hydrogen atom ([H])   464.1
N-H   NC1=C[N]C(Cl)=N1 + hydrogen atom ([H])    330.6

**Nc1c[nH]c(S)n1**

bond  radicals formed                          bond dissociation enthalpy (kJ/mol)
C-N   amino radical ([NH2]) + Sc1n[c]c[nH]1    455.4
C-S   Nc1c[nH][c]n1 + sulfanyl radical ([SH])  385.6
N-H   [NH]c1c[nH]c(S)n1 + hydrogen atom ([H])  358.5
C-H   Nc1[c][nH]c(S)n1 + hydrogen atom ([H])   458.7
N-H   NC1=C[N]C(S)=N1 + hydrogen atom ([H])    319.3
S-H   Nc1c[nH]c([S])n1 + hydrogen atom ([H])   298.2